Calculated electron affinities of radicals (gas phase, 298.15 K, ±2 kJ/mol)

| radical | anion | electron affinity (kJ/mol) |
| --- | --- | --- |
| Cc1ccc(C([O])CC(=O)C[SiH3])cc1 | Cc1ccc(C([O-])CC(=O)C[SiH3])cc1 | 271.1 |
| Cc1ccc(C(O)[CH]C(=O)C[SiH3])cc1 | Cc1ccc(C(O)[CH-]C(=O)C[SiH3])cc1 | 246.9 |
| Cc1ccc(C(O)CC(=O)[CH][SiH3])cc1 | Cc1ccc(C(O)CC(=O)[CH-][SiH3])cc1 | 281.3 |